Enthalpies of homolysis (computed, gas phase, 298.15 K, some bonds left out, ±1.9 kJ/mol)

C#Cc1nc(Br)cs1:

bond,radicals formed,enthalpy of homolysis (kJ/mol)
C-Br,C#Cc1n[c]cs1 + [Br] (bromine atom),341.7
C-H,C#Cc1nc(Br)[c]s1 + [H] (hydrogen atom),500.9
C-H,[C]#Cc1nc(Br)cs1 + [H] (hydrogen atom),548.7
C-C,[C]#C + Brc1cs[c]n1,574.5

C#Cc1nc(C#N)cs1:

bond,radicals formed,enthalpy of homolysis (kJ/mol)
C-H,C#Cc1nc(C#N)[c]s1 + [H] (hydrogen atom),500.9
C-C,C#Cc1n[c]cs1 + [C]#N,553.5
C-H,[C]#Cc1nc(C#N)cs1 + [H] (hydrogen atom),555.3
C-C,[C]#C + N#Cc1cs[c]n1,574.2

C#Cc1nc(Cl)cs1:

bond,radicals formed,enthalpy of homolysis (kJ/mol)
C-Cl,C#Cc1n[c]cs1 + [Cl] (chlorine atom),404.1
C-H,C#Cc1nc(Cl)[c]s1 + [H] (hydrogen atom),501.6
C-H,[C]#Cc1nc(Cl)cs1 + [H] (hydrogen atom),548.5
C-C,[C]#C + Clc1cs[c]n1,574.5

C#Cc1nc(O)cs1:

bond,radicals formed,enthalpy of homolysis (kJ/mol)
O-H,C#Cc1nc([O])cs1 + [H] (hydrogen atom),359.7
C-O,C#Cc1n[c]cs1 + [OH] (hydroxyl radical),484.1
C-H,C#Cc1nc(O)[c]s1 + [H] (hydrogen atom),503.4
C-H,[C]#Cc1nc(O)cs1 + [H] (hydrogen atom),534.7
C-C,[C]#C + Oc1cs[c]n1,577.6

C#Cc1nc(OC)cs1:

bond,radicals formed,enthalpy of homolysis (kJ/mol)
C-O,C#Cc1nc([O])cs1 + [CH3] (methyl radical),262.1
C-H,C#Cc1nc(O[CH2])cs1 + [H] (hydrogen atom),411.9
C-O,C#Cc1n[c]cs1 + C[O] (methoxy radical),440.4
C-H,C#Cc1nc(OC)[c]s1 + [H] (hydrogen atom),501.4
C-H,[C]#Cc1nc(OC)cs1 + [H] (hydrogen atom),527.4
C-C,[C]#C + COc1cs[c]n1,576.3

C#Cc1nc(S)cs1:

bond,radicals formed,enthalpy of homolysis (kJ/mol)
S-H,C#Cc1nc([S])cs1 + [H] (hydrogen atom),338.1
C-S,C#Cc1n[c]cs1 + [SH] (sulfanyl radical),374.3
C-H,C#Cc1nc(S)[c]s1 + [H] (hydrogen atom),498.5
C-H,[C]#Cc1nc(S)cs1 + [H] (hydrogen atom),542.3

C#Cc1nccs1:

bond,radicals formed,enthalpy of homolysis (kJ/mol)
C-H,C#Cc1n[c]cs1 + [H] (hydrogen atom),479.4
C-H,C#Cc1nc[c]s1 + [H] (hydrogen atom),495.4
C-H,[C]#Cc1nccs1 + [H] (hydrogen atom),547.6
C-C,[C]#C + [c]1nccs1,572.1

C=Cc1csc(Br)n1:

bond,radicals formed,enthalpy of homolysis (kJ/mol)
C-Br,C=Cc1cs[c]n1 + [Br] (bromine atom),327.2
C-H,C=[C]c1csc(Br)n1 + [H] (hydrogen atom),446.9
C-H,[CH]=Cc1csc(Br)n1 + [H] (hydrogen atom),471.5
C-H,C=Cc1[c]sc(Br)n1 + [H] (hydrogen atom),495.4
C-C,[CH]=C (vinyl radical) + Brc1n[c]cs1,503.3